Bonds broken and formed (calculated, isolated molecules, 298.15 K, bond dissociation enthalpies in kcal/mol, ±0.7 kcal/mol):

COC(CC(C)(C)C)(OC)c1ccc(C#N)cc1 + hydrogen chloride, Cl -> COC(Cl)(CC(C)(C)C)OC + benzonitrile, N#Cc1ccccc1; broken C-C in COC(CC(C)(C)C)(OC)c1ccc(C#N)cc1 99.1, Cl-H in hydrogen chloride, Cl 103.0; formed C-Cl in COC(Cl)(CC(C)(C)C)OC 83.9, C-H in benzonitrile, N#Cc1ccccc1 113.2; ΔH 202.1 - 197.1 = 5.0 kcal/mol